# Bond dissociation enthalpies (computed, gas phase, 298.15 K, some bonds left out, ±0.5 kcal/mol)

## O=Cc1ncc(S)cn1

bond	radicals formed	bond dissociation enthalpy (kcal/mol)
C-H	O=Cc1n[c]c(S)cn1 + hydrogen atom, [H]	107.4
C-C	formyl radical, [CH]=O + Sc1cn[c]nc1	92.4
C-H	O=[C]c1ncc(S)cn1 + hydrogen atom, [H]	92.1
C-S	O=Cc1nc[c]cn1 + sulfanyl radical, [SH]	89.1
S-H	O=Cc1ncc([S])cn1 + hydrogen atom, [H]	82.1

## COC(O)CC(F)F

bond	radicals formed	bond dissociation enthalpy (kcal/mol)
C-F	COC(O)C[CH]F + fluorine atom, [F]	121.8
O-H	COC([O])CC(F)F + hydrogen atom, [H]	106.7
C-H	COC(O)[CH]C(F)F + hydrogen atom, [H]	103.4
C-H	COC(O)C[C](F)F + hydrogen atom, [H]	102.8
C-O	CO[CH]CC(F)F + hydroxyl radical, [OH]	99.0
C-H	[CH2]OC(O)CC(F)F + hydrogen atom, [H]	97.6
C-C	[CH2]C(O)OC + F[CH]F	97.2
C-H	CO[C](O)CC(F)F + hydrogen atom, [H]	96.0
C-C	CO[CH]O + [CH2]C(F)F	91.8
C-O	methoxy radical, C[O] + O[CH]CC(F)F	90.1
C-O	methyl radical, [CH3] + [O]C(O)CC(F)F	84.8

## OC1CNCCO1

bond	radicals formed	bond dissociation enthalpy (kcal/mol)
O-H	[O]C1CNCCO1 + hydrogen atom, [H]	103.9
C-O	hydroxyl radical, [OH] + [CH]1CNCCO1	100.8
C-H	OC1CNC[CH]O1 + hydrogen atom, [H]	97.2
N-H	OC1C[N]CCO1 + hydrogen atom, [H]	96.4
C-H	O[C]1CNCCO1 + hydrogen atom, [H]	95.4
C-H	OC1[CH]NCCO1 + hydrogen atom, [H]	93.8

## CC(=O)ONCF

bond	radicals formed	bond dissociation enthalpy (kcal/mol)
C-F	[CH2]NOC(C)=O + fluorine atom, [F]	113.0
C-H	CC(=O)ON[CH]F + hydrogen atom, [H]	100.3
C-H	[CH2]C(=O)ONCF + hydrogen atom, [H]	98.7
C-C	methyl radical, [CH3] + O=[C]ONCF	95.5
N-H	CC(=O)O[N]CF + hydrogen atom, [H]	92.8
C-N	CC(=O)O[NH] + [CH2]F	81.4
C-O	acetyl radical, C[C]=O + [O]NCF	72.5
N-O	CC([O])=O + [NH]CF	56.9

## C#CCC(=O)OCF

bond	radicals formed	bond dissociation enthalpy (kcal/mol)
C-H	[C]#CCC(=O)OCF + hydrogen atom, [H]	133.9
C-C	[C]#C + [CH2]C(=O)OCF	118.3
C-F	C#CCC(=O)O[CH2] + fluorine atom, [F]	115.0
C-H	C#CCC(=O)O[CH]F + hydrogen atom, [H]	101.8
C-O	C#CC[C]=O + [O]CF	94.2
C-O	C#CCC([O])=O + [CH2]F	94.0
C-H	C#C[CH]C(=O)OCF + hydrogen atom, [H]	85.6
C-C	C#C[CH2] + O=[C]OCF	79.8

## NCNS(=O)(=O)CN

bond	radicals formed	bond dissociation enthalpy (kcal/mol)
N-H	[NH]CNS(=O)(=O)CN + hydrogen atom, [H]	102.5
N-H	[NH]CS(=O)(=O)NCN + hydrogen atom, [H]	102.2
N-H	NC[N]S(=O)(=O)CN + hydrogen atom, [H]	101.2
C-H	N[CH]NS(=O)(=O)CN + hydrogen atom, [H]	92.9
C-H	N[CH]S(=O)(=O)NCN + hydrogen atom, [H]	91.0
C-N	[CH2]S(=O)(=O)NCN + amino radical, [NH2]	90.6
C-N	amino radical, [NH2] + [CH2]NS(=O)(=O)CN	84.6
C-N	[CH2]N + [NH]S(=O)(=O)CN	84.6
N-S	[NH]CN + NC[S](=O)=O	72.4
C-S	NCN[S](=O)=O + [CH2]N	68.2

## COCC(C)CC(=O)O

bond	radicals formed	bond dissociation enthalpy (kcal/mol)
O-H	COCC(C)CC([O])=O + hydrogen atom, [H]	109.3
C-O	COCC(C)C[C]=O + hydroxyl radical, [OH]	109.3
C-H	[CH2]C(COC)CC(=O)O + hydrogen atom, [H]	102.3
C-H	COC[C](C)CC(=O)O + hydrogen atom, [H]	97.8
C-H	[CH2]OCC(C)CC(=O)O + hydrogen atom, [H]	96.3
C-H	CO[CH]C(C)CC(=O)O + hydrogen atom, [H]	95.8
C-H	COCC(C)[CH]C(=O)O + hydrogen atom, [H]	94.7
C-C	[CH2]C(C)COC + O=[C]O	93.6
C-C	COC[CH]CC(=O)O + methyl radical, [CH3]	90.0
C-O	methoxy radical, C[O] + [CH2]C(C)CC(=O)O	86.8
C-C	C[CH]COC + [CH2]C(=O)O	86.3
C-C	[CH2]OC + C[CH]CC(=O)O	86.1
C-O	methyl radical, [CH3] + CC(C[O])CC(=O)O	83.3

## C=CC(=C)C#N

bond	radicals formed	bond dissociation enthalpy (kcal/mol)
C-C	C=[C]C=C + [C]#N	122.1
C-H	[CH]=C(C#N)C=C + hydrogen atom, [H]	114.0
C-H	[CH]=CC(=C)C#N + hydrogen atom, [H]	112.9
C-C	vinyl radical, [CH]=C + C=[C]C#N	111.2
C-H	C=[C]C(=C)C#N + hydrogen atom, [H]	104.6